# Dissociation curves (computed, isolated molecules, molecules kept rigid in the shapes that they have in contact, zero with the same shapes far apart, ±0.4 kJ/mol)

## C=CCCN=C and water, O, N···H

distance (Å),interaction energy (kJ/mol)
1.55,-10
1.75,-26
1.95,-30
2.15,-28
2.35,-24
2.65,-18
2.95,-13
3.45,-8
3.95,-5
4.95,-2
5.95,-1
7.95,0

## pyridinium, c1cc[nH+]cc1 and ethylene glycol, OCCO, H···O

distance (Å),interaction energy (kJ/mol)
1.45,-83
1.65,-109
1.85,-115
2.05,-112
2.25,-105
2.55,-92
2.85,-79
3.35,-61
3.85,-47
4.85,-29
5.85,-19
7.85,-10

## pyridine, c1ccncc1 and pyridine, c1ccncc1, C···N

distance (Å),interaction energy (kJ/mol)
3.02,-7
3.22,-13
3.42,-15
3.62,-14
3.82,-12
4.12,-9
4.42,-7
4.92,-5
5.42,-3
6.42,-1
7.42,-1
9.42,0

## CC1=C[C@@H]1C and acetamide, CC(N)=O, C···H

distance (Å),interaction energy (kJ/mol)
2.01,-7
2.21,-18
2.41,-20
2.61,-19
2.81,-16
3.11,-12
3.41,-9
3.91,-5
4.41,-3
5.41,-1
6.41,-1
8.41,0

## C=CN1CC1 and hydrogen cyanide, C#N, N···H

distance (Å),interaction energy (kJ/mol)
1.63,-14
1.83,-27
2.03,-30
2.23,-28
2.43,-25
2.73,-19
3.03,-15
3.53,-9
4.03,-6
5.03,-3
6.03,-2
8.03,-1

## bromide, [Br-] and formamide, NC=O, Br···H

distance (Å),interaction energy (kJ/mol)
1.87,-61
2.07,-81
2.27,-86
2.47,-83
2.67,-77
2.97,-67
3.27,-58
3.77,-45
4.27,-36
5.27,-24
6.27,-18
8.27,-11